Bonds broken and formed, computed (isolated molecules, 298.15 K, bond dissociation enthalpies in kJ/mol, machine-learned potential, ±2 kJ/mol):

FCCCCBr + hydrogen fluoride, F → FCCF + bromoethane, CCBr: ΔH 55.1 kJ/mol
  broken: C-C in FCCCCBr 370.4, F-H in hydrogen fluoride, F 570.3
  formed: C-F in FCCF 469.0, C-H in bromoethane, CCBr 416.6

CC(C)c1cc(S(C)(=O)=O)on1 + bromine, BrBr → CC(C)Br + CS(=O)(=O)c1cc(Br)no1: ΔH 11.5 kJ/mol
  broken: C-C in CC(C)c1cc(S(C)(=O)=O)on1 456.1, Br-Br in bromine, BrBr 192.5
  formed: C-Br in CC(C)Br 297.8, C-Br in CS(=O)(=O)c1cc(Br)no1 339.3

CN=C(COC)OC + chloromethane, CCl → methane, C + CN=C(COC)OCCl: ΔH -18.3 kJ/mol
  broken: H-C in CN=C(COC)OC 413.2, C-Cl in chloromethane, CCl 349.7
  formed: H-C in methane, C 438.0, C-Cl in CN=C(COC)OCCl 343.2